Computed geometry (isolated molecules, Å, at the energy minimum):

24
C9H9N3O2S
C 0.011 2.110 -0.092
S -1.520 0.133 -1.164
O -2.813 -0.395 -0.852
H 3.302 -1.776 -1.198
C 2.722 -2.691 -1.227
C 0.412 2.947 0.941
C -1.657 1.121 1.373
N 0.889 -1.114 -1.254
H -2.465 0.417 1.509
N 1.333 -2.334 -1.033
H 3.020 -3.362 -0.429
C -1.020 1.205 0.140
N 0.424 -3.233 -0.680
H 0.095 3.531 2.980
C -0.421 -1.223 -1.017
H -1.741 1.923 3.358
C -0.715 -2.539 -0.656
C -0.217 2.874 2.181
H 2.846 -3.182 -2.189
C -1.250 1.967 2.397
H 0.474 2.155 -1.067
H -1.656 -2.986 -0.397
O -1.260 0.793 -2.403
H 1.208 3.659 0.778
SMILES: Cn1ncc(S(=O)(=O)c2ccccc2)n1

17
C7H7N3
H 2.070 0.442 -0.973
H -0.246 2.802 -1.138
C 2.097 -1.116 0.504
H -1.523 2.057 -2.121
H 0.164 1.550 -2.331
N -0.795 0.841 -0.635
C 0.165 -1.719 1.594
N 1.463 -1.896 1.417
C -0.562 -0.763 0.871
C -0.582 1.880 -1.611
H -2.773 -0.643 1.341
C 1.498 -0.144 -0.269
H 3.158 -1.299 0.405
H -0.317 -2.351 2.329
C -1.908 -0.310 0.793
N -2.031 0.648 -0.103
C 0.122 0.022 -0.072
SMILES: Cn1ncc2cnccc21

20
C7H5F3N4O
F 2.065 -0.894 3.293
H -2.733 -0.181 1.567
C -2.141 0.112 0.718
H -2.393 2.686 -2.219
H -2.758 1.139 -3.011
C 2.455 -1.729 2.343
C -0.762 -0.075 0.474
N -1.730 0.992 -1.208
N -2.700 0.753 -0.300
H 2.608 -0.018 -1.137
C -0.541 0.510 -0.782
C 1.613 -0.006 -0.716
F 1.651 -2.781 2.347
C -2.018 1.690 -2.438
O 2.524 -1.132 1.121
N 0.242 -0.651 1.171
N 0.643 0.558 -1.407
H -1.091 1.760 -3.000
F 3.680 -2.138 2.624
C 1.387 -0.597 0.558
SMILES: Cn1ncc2nc(OC(F)(F)F)cnc21